Computed bonds broken and formed (isolated molecules, 298.15 K, bond dissociation enthalpies in kJ/mol, ±3 kJ/mol):

FC(F)(F)c1ccc2c(C3CC3)c[nH]c2c1 + CCl → C + FC(F)(F)c1ccc2c(C3(Cl)CC3)c[nH]c2c1; broken H-C in FC(F)(F)c1ccc2c(C3CC3)c[nH]c2c1 408.4, C-Cl in CCl 349.7; formed H-C in C 438.0, C-Cl in FC(F)(F)c1ccc2c(C3(Cl)CC3)c[nH]c2c1 341.7; ΔH 758.1 - 779.7 = -21.6 kJ/mol